**Computed enthalpies of isomers (gas phase, 298.15 K)**

**C9H10O4 (±2 kJ/mol)**

isomer: relative enthalpy (kJ/mol)
- COOc1ccc(OC(C)=O)cc1: 248
- COc1c(O)cccc1OC(C)=O: 7
- COc1cccc(OC(C)=O)c1O: 0

**C14H16O4 (±3 kJ/mol)**

- C#COc1ccc(OCC)cc1C(=O)OCCC: 230
- COc1ccc(COCOCc2ccco2)cc1: 160
- COc1ccc(C(=O)CCC(=O)CC(C)=O)cc1: 0

**C10H16S (±0.9 kJ/mol)**

- C1CC[C@]23CSC[C@@H]2C[C@H]3C1: 214
- C1CC[C@]23CSC[C@@H]2C[C@@H]3C1: 60
- C1CC[C@]23CSC[C@H]2C[C@H]3C1: 33
- C1CC[C@]23CSC[C@H]2C[C@@H]3C1: 0

**C6H11N (±1.4 kJ/mol)**

- CN1CC[C@H]2C[C@H]21: 36
- C1C[C@H]2C[C@H]2CN1: 19
- C1CN[C@H]2C[C@H]2C1: 19
- C1C[C@H]2CC[C@H]2N1: 4
- C1C[C@H]2CN[C@H]2C1: 0

**C9H15N3O (±2 kJ/mol)**

- CC(C)(C)C/C=C/CC(=O)N=[N+]=[N-]: 260
- CC(=O)N[C@H]1CCC[C@@H](C=[N+]=[N-])C1: 182
- CC(=O)Nc1cc(C(C)(C)C)n[nH]1: 60
- NCC[C@](N)(O)c1ccc(N)cc1: 59
- CC(=O)Nc1cc(C(C)(C)C)[nH]n1: 59
- CC(=O)Nc1c[nH]c(C(C)(C)C)n1: 0

**C11H14O (±2 kJ/mol)**

- C=C(C)[C@H]1CC[C@@H]1c1ccco1: 71
- COCC/C=C/c1ccccc1: 0

**C14H12N2O (±1.1 kJ/mol)**

- N#Cc1ccc([C@@H]2C=C[C@@H](C(N)=O)C=C2)cc1: 2
- N#Cc1ccc([C@@H]2C=C[C@H](C(N)=O)C=C2)cc1: 0

**C9H16OSi (±0.9 kJ/mol)**

- C=C[C@H]([SiH3])C[C@@H](C=C)C(C)=O: 4
- C=C[C@H]([SiH3])C[C@H](C=C)C(C)=O: 0